Geometry (calculated, gas phase, Å, at the energy minimum):

**C#CCC/N=C/C(C)=O, C7H9NO**

18
C#CCC/N=C/C(C)=O C7H9NO
H 0.552 2.480 -0.453
C 1.616 1.444 1.026
H -0.953 1.028 1.774
H -0.510 -2.872 -2.556
C -0.841 1.356 0.736
H 0.338 3.098 1.182
C 0.436 2.188 0.590
H -1.694 1.979 0.466
C 2.558 0.788 1.393
N -0.792 0.242 -0.190
C -0.545 -1.910 -2.057
C -0.688 -0.920 0.310
C -0.588 -2.124 -0.573
H 3.396 0.220 1.712
H 0.331 -1.315 -2.312
O -0.537 -3.220 -0.054
H -1.414 -1.338 -2.377
H -0.665 -1.125 1.384

Rotational constants (GHz): 2.737, 0.877, 0.777

**C#CCC/N=C\C(C)=O, C7H9NO**

18
C#CCC/N=C\C(C)=O C7H9NO
C 0.782 0.783 1.290
N -0.081 1.353 -0.994
H -1.525 -0.153 -2.546
H -1.585 0.701 0.388
H 0.403 -3.219 -0.372
H -2.110 1.683 -0.987
O -0.108 1.113 2.042
H 1.850 1.562 -0.472
C -1.712 -0.360 -1.492
C 1.913 -0.118 1.705
H 2.863 0.405 1.597
C -0.190 -2.397 -0.686
H -2.764 -0.624 -1.383
C -1.424 0.899 -0.670
C -0.885 -1.487 -1.063
C 0.854 1.275 -0.138
H 1.942 -0.985 1.046
H 1.776 -0.430 2.735

Rotational constants (GHz): 2.218, 1.271, 0.995

**c1ccc(C[C@]23CCC[C@@H]2CC3)nc1, C13H17N**

31
c1ccc(C[C@]23CCC[C@@H]2CC3)nc1 C13H17N
C 1.369 -0.501 -1.034
H -1.789 -0.314 0.312
C -0.710 -2.618 0.796
C -0.072 -2.281 -0.573
H -0.307 -2.967 -2.652
H 0.621 4.522 0.043
H 0.210 4.583 2.516
H -0.723 2.558 3.604
C -0.579 1.395 0.568
H 2.297 -1.025 -0.806
C -0.520 2.565 2.540
H -1.744 -2.301 0.900
H -1.369 -1.635 -2.202
H 1.529 -1.511 -2.986
H 0.880 -2.826 -0.552
C 0.755 -1.037 -2.384
H 0.357 -0.214 -2.977
C 0.286 -1.553 1.370
N -0.809 1.436 1.888
H -0.611 -3.642 1.149
H 0.083 2.431 -1.195
C -0.383 -2.070 -2.041
C -0.000 3.699 1.933
C -0.068 2.495 -0.126
H -0.049 -0.937 2.200
C -0.890 0.105 -0.137
H -1.110 0.322 -1.184
H 1.591 0.564 -1.088
H 1.249 -2.009 1.599
C 0.227 3.661 0.564
C 0.279 -0.897 -0.046

Rotational constants (GHz): 1.480, 0.466, 0.392